**Conformers, computed (gas phase, atoms numbered as in the SMILES, hydrogens last, from a machine-learned potential, ±0.4 kJ/mol)**

**N#CCC1=CC1**

conformer,shape,ΔE (kJ/mol)
1,C2-C3-C4-C5 0°,0.0
2,C2-C3-C4-C5 125°,2.8

**CP(C)CC(=O)O/N=C/OC(F)(F)F**

conformer,shape,ΔE (kJ/mol)
1,C1-P2-C4-C5 42°; P2-C4-C5-O6 79°; C4-C5-O7-N8 173°; C5-O7-N8-C9 172°; N8-C9-O10-C11 0°,0.0
2,C1-P2-C4-C5 43°; P2-C4-C5-O6 79°; C4-C5-O7-N8 174°; C5-O7-N8-C9 177°; N8-C9-O10-C11 -175°,1.1
3,C1-P2-C4-C5 -177°; P2-C4-C5-O6 81°; C4-C5-O7-N8 175°; C5-O7-N8-C9 179°; N8-C9-O10-C11 179°,5.9

**CP(C)CC(=O)O/N=C\OC(F)(F)F**

conformer,shape,ΔE (kJ/mol)
1,C1-P2-C4-C5 42°; P2-C4-C5-O6 80°; C4-C5-O7-N8 172°; C5-O7-N8-C9 177°; N8-C9-O10-C11 -178°,0.0
2,C1-P2-C4-C5 44°; P2-C4-C5-O6 82°; C4-C5-O7-N8 177°; C5-O7-N8-C9 -172°; N8-C9-O10-C11 179°,0.1
3,C1-P2-C4-C5 43°; P2-C4-C5-O6 82°; C4-C5-O7-N8 -4°; C5-O7-N8-C9 -180°; N8-C9-O10-C11 -179°,5.9
4,C1-P2-C4-C5 171°; P2-C4-C5-O6 -107°; C4-C5-O7-N8 179°; C5-O7-N8-C9 173°; N8-C9-O10-C11 178°,7.2
5,C1-P2-C4-C5 -87°; P2-C4-C5-O6 -107°; C4-C5-O7-N8 179°; C5-O7-N8-C9 170°; N8-C9-O10-C11 -178°,7.2

**O=C(O)C/C=N\CC1CC1**

conformer,shape,ΔE (kJ/mol)
1,O1-C2-O3-H11 2°; O1-C2-C4-C5 -105°; C2-C4-C5-N6 89°; C5-N6-C7-C8 -128°; N6-C7-C8-C9 159°,0.0
2,O1-C2-O3-H11 1°; O1-C2-C4-C5 -110°; C2-C4-C5-N6 106°; C5-N6-C7-C8 -116°; N6-C7-C8-C9 157°,0.7
3,O1-C2-O3-H11 1°; O1-C2-C4-C5 -104°; C2-C4-C5-N6 93°; C5-N6-C7-C8 -175°; N6-C7-C8-C9 -35°,2.7
4,O1-C2-O3-H11 1°; O1-C2-C4-C5 -102°; C2-C4-C5-N6 87°; C5-N6-C7-C8 115°; N6-C7-C8-C9 -158°,2.8

**CC(=O)N[C@@]1(C(F)(F)F)CS[C@@H]1C(=O)Oc1cc(C)no1**

conformer,shape,ΔE (kJ/mol)
1,C1-C2-N4-C5 -172°; C2-N4-C5-C6 -180°; N4-C5-C6-F7 -177°; S11-C12-C13-O14 -1°; C12-C13-O15-C16 175°,0.0
2,C1-C2-N4-C5 -171°; C2-N4-C5-C6 179°; N4-C5-C6-F7 -57°; S11-C12-C13-O14 -4°; C12-C13-O15-C16 173°,0.0
3,C1-C2-N4-C5 -177°; C2-N4-C5-C6 -178°; N4-C5-C6-F7 -46°; S11-C12-C13-O14 -165°; C12-C13-O15-C16 178°,4.7
4,C1-C2-N4-C5 -174°; C2-N4-C5-C6 87°; N4-C5-C6-F7 60°; S11-C12-C13-O14 -80°; C12-C13-O15-C16 -179°,9.6
5,C1-C2-N4-C5 172°; C2-N4-C5-C6 -85°; N4-C5-C6-F7 74°; S11-C12-C13-O14 -170°; C12-C13-O15-C16 178°,10.9

**CC[C@@H](O)C#N**

conformer,shape,ΔE (kJ/mol)
1,C1-C2-C3-O4 177°; C2-C3-O4-H13 178°,0.0
2,C1-C2-C3-O4 175°; C2-C3-O4-H13 62°,0.6
3,C1-C2-C3-O4 62°; C2-C3-O4-H13 180°,0.7
4,C1-C2-C3-O4 -63°; C2-C3-O4-H13 65°,1.1
5,C1-C2-C3-O4 60°; C2-C3-O4-H13 65°,1.8